Geometry, calculated (isolated molecules, Å, at the energy minimum):

N=C(CF)c1ccc([N+](=O)[O-])cc1, C8H7FN2O2:

20
N=C(CF)c1ccc([N+](=O)[O-])cc1 C8H7FN2O2
H 1.631 -2.601 0.583
C -0.477 2.589 -1.412
C -0.187 -1.747 1.316
H 2.029 -0.698 -1.000
O 0.409 -3.756 2.273
H -0.554 3.075 -0.439
H 1.610 2.268 -2.678
C -1.104 -0.712 1.274
N -0.418 -2.858 2.249
F -0.080 3.535 -2.331
C 0.945 -1.772 0.513
H -1.589 1.147 0.359
H -1.460 2.222 -1.708
C 1.161 -0.719 -0.359
C 0.256 0.345 -0.427
H -1.970 -0.737 1.916
N 1.571 1.435 -2.094
O -1.423 -2.814 2.943
C -0.874 0.338 0.393
C 0.526 1.461 -1.369

Rotational constants (GHz): 2.708, 0.345, 0.307

N=C(CN)C1CCC1, C6H12N2:

20
N=C(CN)C1CCC1 C6H12N2
H -2.492 0.034 1.489
C -1.096 -1.751 1.642
H 1.361 2.145 -0.103
H 2.009 0.536 -0.345
H 2.372 2.343 -2.130
C 1.306 1.270 -0.755
N 1.608 1.685 -2.116
C 0.207 -1.390 0.897
H -2.230 -0.865 -0.019
H -0.995 -1.565 2.711
C -0.093 0.697 -0.635
H 0.280 -1.924 -0.051
N -0.963 0.739 -1.561
H -0.082 0.682 1.494
H -1.505 -2.747 1.491
H -0.555 1.227 -2.361
H 1.150 -1.472 1.435
H 1.885 0.893 -2.680
C -0.387 0.030 0.670
C -1.781 -0.567 0.926

Rotational constants (GHz): 4.818, 1.161, 1.024

N=C(CN)CCCO, C5H12N2O:

20
N=C(CN)CCCO C5H12N2O
H 1.961 -2.548 -0.125
H 1.057 2.779 0.047
H -0.120 1.547 -1.765
C 1.241 -1.774 -0.385
H -0.054 1.352 1.570
H 0.698 -1.181 1.602
N 0.049 2.847 0.028
C -1.015 -0.814 0.310
H -1.581 1.940 0.951
H -0.203 3.696 0.510
C -0.637 0.510 -0.291
H -1.666 -0.661 1.173
C -0.560 1.687 0.657
C 0.212 -1.634 0.733
H 1.795 -0.837 -0.496
H -1.571 -1.378 -0.437
H 0.239 -1.347 -1.967
O 0.660 -2.146 -1.617
N -0.369 0.584 -1.533
H -0.134 -2.622 1.037

Rotational constants (GHz): 3.600, 1.187, 1.073

N=C(CN)CO, C3H8N2O:

14
N=C(CN)CO C3H8N2O
N 0.356 -1.071 -1.813
H -0.937 0.581 -1.343
H 0.960 -0.438 -2.320
H 1.654 -1.101 0.032
H -1.373 -0.973 -0.663
H -0.178 -1.585 -2.497
H 1.000 0.642 2.385
H -1.518 0.618 1.500
H -0.623 1.939 0.756
C -0.522 -0.338 -0.915
C -0.508 0.987 1.287
C 0.184 0.013 0.373
N 1.307 -0.452 0.738
O 0.197 1.177 2.480

Rotational constants (GHz): 9.305, 2.024, 1.715

N=C(CN)Cc1ccc(C(F)(F)F)cc1, C10H11F3N2:

26
N=C(CN)Cc1ccc(C(F)(F)F)cc1 C10H11F3N2
H 1.294 -0.762 -3.333
H -0.540 -1.120 -1.889
C 1.418 -1.040 3.663
C -0.699 0.608 0.319
C -0.593 -0.932 2.183
H 0.549 1.637 -3.449
C -0.621 -0.406 -2.717
C 1.246 0.568 1.755
N 0.055 1.965 -2.616
H 2.221 0.949 2.021
C 0.663 -0.443 2.515
C -1.416 1.183 -0.879
C 0.565 1.089 0.664
C -0.605 0.992 -2.135
C -1.267 -0.405 1.088
H 0.170 -1.344 -4.352
H 1.013 1.873 0.068
F 0.600 -1.514 4.609
H -2.388 0.697 -0.985
F 2.189 -2.066 3.270
F 2.230 -0.151 4.246
H -1.043 -1.713 2.778
H -1.605 -0.564 -3.165
H -2.249 -0.783 0.832
H -1.577 2.251 -0.745
N 0.392 -0.569 -3.746

Rotational constants (GHz): 1.354, 0.252, 0.249

N=C(CN)Cc1ccc(Cl)cc1, C9H11ClN2:

23
N=C(CN)Cc1ccc(Cl)cc1 C9H11ClN2
H -2.552 -1.684 -0.101
H -2.845 0.860 -1.485
C 3.006 0.656 -0.897
C 2.214 1.591 -0.241
H 1.432 -2.180 0.027
N -2.179 0.904 1.516
H -3.021 1.167 0.998
C -0.346 -0.654 1.446
C 2.733 -0.700 -0.809
Cl 4.359 1.195 -1.835
C -1.629 -0.071 0.914
C -2.156 -0.699 -0.360
H 0.507 1.873 1.024
H -3.784 -0.463 -1.573
C 0.838 -0.207 0.621
H -0.400 -1.745 1.434
H 2.447 2.642 -0.322
H 3.360 -1.412 -1.324
C 1.134 1.153 0.513
N -3.224 0.094 -0.945
H -1.306 -0.873 -1.029
H -0.234 -0.326 2.478
C 1.646 -1.121 -0.048

Rotational constants (GHz): 1.848, 0.350, 0.346